Deprotonation enthalpies, computed (gas phase, 298.15 K, ±0.02 eV)

**O=Cc1cocc1O**

| ion formed | atom | deprotonation enthalpy (eV) |
| --- | --- | --- |
| O=Cc1cocc1[O-] | O | 15.008 |

**OCc1cocc1Br**

| ion formed | atom | deprotonation enthalpy (eV) |
| --- | --- | --- |
| [O-]Cc1cocc1Br | O | 15.923 |

**OCc1cocc1F**

| ion formed | atom | deprotonation enthalpy (eV) |
| --- | --- | --- |
| [O-]Cc1cocc1F | O | 15.935 |

**OCc1cocc1S**

| ion formed | atom | deprotonation enthalpy (eV) |
| --- | --- | --- |
| OCc1cocc1[S-] | S | 14.419 |

**Oc1cocc1Cl**

| ion formed | atom | deprotonation enthalpy (eV) |
| --- | --- | --- |
| [O-]c1cocc1Cl | O | 15.051 |

**Oc1cocc1F**

| ion formed | atom | deprotonation enthalpy (eV) |
| --- | --- | --- |
| [O-]c1cocc1F | O | 15.108 |